**Effects of one substituent (computed, gas phase, 298.15 K, ±0.5 kcal/mol)**

**Bond dissociation enthalpy**

| substituent | molecule | product | bond dissociation enthalpy (kcal/mol) |
| --- | --- | --- | --- |
| acetyl | CC(=O)c1ccc(CC(=O)O)cc1 | CC(=O)c1[c]cc(CC(=O)O)cc1 + [H] | 111.9 |
| isopropyl | CC(C)c1ccc(CC(=O)O)cc1 | CC(C)c1[c]cc(CC(=O)O)cc1 + [H] | 112.0 |
| cyclopropyl | O=C(O)Cc1ccc(C2CC2)cc1 | O=C(O)Cc1c[c]c(C2CC2)cc1 + [H] | 112.4 |
| methyl | Cc1ccc(CC(=O)O)cc1 | Cc1[c]cc(CC(=O)O)cc1 + [H] | 112.6 |
| methoxy | COc1ccc(CC(=O)O)cc1 | COc1[c]cc(CC(=O)O)cc1 + [H] | 112.6 |
| H | O=C(O)Cc1ccccc1 | O=C(O)Cc1c[c]ccc1 + [H] | 112.7 |
| carboxymethyl | O=C(O)Cc1ccc(CC(=O)O)cc1 | O=C(O)Cc1[c]cc(CC(=O)O)cc1 + [H] | 112.9 |
| mercapto | O=C(O)Cc1ccc(S)cc1 | O=C(O)Cc1c[c]c(S)cc1 + [H] | 112.9 |
| hydroxy | O=C(O)Cc1ccc(O)cc1 | O=C(O)Cc1c[c]c(O)cc1 + [H] | 113.3 |
| acetoxy | CC(=O)Oc1ccc(CC(=O)O)cc1 | CC(=O)Oc1[c]cc(CC(=O)O)cc1 + [H] | 113.8 |
| trifluoromethyl | O=C(O)Cc1ccc(C(F)(F)F)cc1 | O=C(O)Cc1c[c]c(C(F)(F)F)cc1 + [H] | 114.2 |
| chloro | O=C(O)Cc1ccc(Cl)cc1 | O=C(O)Cc1c[c]c(Cl)cc1 + [H] | 114.5 |

**Deprotonation enthalpy**

| substituent | molecule | product | deprotonation enthalpy (kcal/mol) |
| --- | --- | --- | --- |
| mercapto | CCC(=O)C(O)S | CCC(=O)[C-](O)S | 353.5 |
| 4-aminophenyl | CCC(=O)C(O)c1ccc(N)cc1 | CCC(=O)[C-](O)c1ccc(N)cc1 | 353.7 |
| trimethylsilyl | CCC(=O)C(O)[Si](C)(C)C | CCC(=O)[C-](O)[Si](C)(C)C | 354.0 |
| isopropenyl | C=C(C)C(O)C(=O)CC | C=C(C)[C-](O)C(=O)CC | 354.0 |
| trifluoromethoxy | CCC(=O)C(O)OC(F)(F)F | CCC(=O)[C-](O)OC(F)(F)F | 356.5 |
| allyl | C=CCC(O)C(=O)CC | C=CC[C-](O)C(=O)CC | 360.7 |
| H | CCC(=O)CO | CCC(=O)[CH-]O | 362.3 |

**Proton affinity**

| substituent | molecule | product | proton affinity (kcal/mol) |
| --- | --- | --- | --- |
| nitro | NC(=O)c1cnc([N+](=O)[O-])cn1 | NC(=O)c1cnc([N+](=O)[O-])c[nH+]1 | 197.3 |
| cyano | N#Cc1cnc(C(N)=O)cn1 | N#Cc1c[nH+]c(C(N)=O)cn1 | 198.0 |
| trifluoromethyl | NC(=O)c1cnc(C(F)(F)F)cn1 | NC(=O)c1cnc(C(F)(F)F)c[nH+]1 | 202.3 |
| methylsulfonyl | CS(=O)(=O)c1cnc(C(N)=O)cn1 | CS(=O)(=O)c1c[nH+]c(C(N)=O)cn1 | 203.1 |
| fluoro | NC(=O)c1cnc(F)cn1 | NC(=O)c1cnc(F)c[nH+]1 | 203.3 |
| carboxy | NC(=O)c1cnc(C(=O)O)cn1 | NC(=O)c1cnc(C(=O)O)c[nH+]1 | 204.1 |
| formyl | NC(=O)c1cnc(C=O)cn1 | NC(=O)c1cnc(C=O)c[nH+]1 | 204.9 |
| chloro | NC(=O)c1cnc(Cl)cn1 | NC(=O)c1cnc(Cl)c[nH+]1 | 205.1 |
| bromo | NC(=O)c1cnc(Br)cn1 | NC(=O)c1cnc(Br)c[nH+]1 | 205.7 |
| acetyl | CC(=O)c1cnc(C(N)=O)cn1 | CC(=O)c1c[nH+]c(C(N)=O)cn1 | 208.1 |
| methoxycarbonyl | COC(=O)c1cnc(C(N)=O)cn1 | COC(=O)c1c[nH+]c(C(N)=O)cn1 | 209.1 |
| H | NC(=O)c1cnccn1 | NC(=O)c1cncc[nH+]1 | 209.2 |
| ethynyl | C#Cc1cnc(C(N)=O)cn1 | C#Cc1c[nH+]c(C(N)=O)cn1 | 209.2 |
| hydroxy | NC(=O)c1cnc(O)cn1 | NC(=O)c1cnc(O)c[nH+]1 | 210.4 |
| mercapto | NC(=O)c1cnc(S)cn1 | NC(=O)c1cnc(S)c[nH+]1 | 210.4 |
| acetoxy | CC(=O)Oc1cnc(C(N)=O)cn1 | CC(=O)Oc1c[nH+]c(C(N)=O)cn1 | 211.7 |
| vinyl | C=Cc1cnc(C(N)=O)cn1 | C=Cc1c[nH+]c(C(N)=O)cn1 | 213.3 |
| hydroxymethyl | NC(=O)c1cnc(CO)cn1 | NC(=O)c1cnc(CO)c[nH+]1 | 213.8 |
| ethyl | CCc1cnc(C(N)=O)cn1 | CCc1c[nH+]c(C(N)=O)cn1 | 213.9 |
| methoxy | COc1cnc(C(N)=O)cn1 | COc1c[nH+]c(C(N)=O)cn1 | 214.2 |
| methylthio | CSc1cnc(C(N)=O)cn1 | CSc1c[nH+]c(C(N)=O)cn1 | 214.3 |
| isopropyl | CC(C)c1cnc(C(N)=O)cn1 | CC(C)c1c[nH+]c(C(N)=O)cn1 | 214.6 |
| phenyl | NC(=O)c1cnc(-c2ccccc2)cn1 | NC(=O)c1cnc(-c2ccccc2)c[nH+]1 | 215.7 |
| cyclopropyl | NC(=O)c1cnc(C2CC2)cn1 | NC(=O)c1cnc(C2CC2)c[nH+]1 | 215.7 |
| tert-butyl | CC(C)(C)c1cnc(C(N)=O)cn1 | CC(C)(C)c1c[nH+]c(C(N)=O)cn1 | 215.7 |
| acetamido | CC(=O)Nc1cnc(C(N)=O)cn1 | CC(=O)Nc1c[nH+]c(C(N)=O)cn1 | 216.4 |
| benzyl | NC(=O)c1cnc(Cc2ccccc2)cn1 | NC(=O)c1cnc(Cc2ccccc2)c[nH+]1 | 216.5 |
| aminomethyl | NCc1cnc(C(N)=O)cn1 | NCc1c[nH+]c(C(N)=O)cn1 | 216.7 |
| amino | NC(=O)c1cnc(N)cn1 | NC(=O)c1cnc(N)c[nH+]1 | 217.2 |
| dimethylamino | CN(C)c1cnc(C(N)=O)cn1 | CN(C)c1c[nH+]c(C(N)=O)cn1 | 222.6 |